**Computed conformers of COCC(=O)C(=O)CC#N (isolated molecules, atoms numbered as in the SMILES, hydrogens last, ±0.1 kcal/mol)**

{"conformer": "1", "shape": "C1-O2-C3-C4 -77°; O2-C3-C4-O5 4°; C3-C4-C6-O7 -2°; C4-C6-C8-C9 180°", "delta_e_kcal_per_mol": 0.00}
{"conformer": "2", "shape": "C1-O2-C3-C4 75°; O2-C3-C4-O5 -1°; C3-C4-C6-O7 -16°; C4-C6-C8-C9 -68°", "delta_e_kcal_per_mol": 0.35}
{"conformer": "3", "shape": "C1-O2-C3-C4 -180°; O2-C3-C4-O5 0°; C3-C4-C6-O7 1°; C4-C6-C8-C9 -180°", "delta_e_kcal_per_mol": 0.59}
{"conformer": "4", "shape": "C1-O2-C3-C4 -77°; O2-C3-C4-O5 2°; C3-C4-C6-O7 -16°; C4-C6-C8-C9 -69°", "delta_e_kcal_per_mol": 0.75}